Computed heats of reaction (isolated molecules, 298.15 K, from a machine-learned potential, ±0.8 kcal/mol)

| reaction | heat of reaction (kcal/mol) |
| --- | --- |
| COP(=O)(OC)OC(C)CCC1CC1 + O = CC(O)CCC1CC1 + COP(=O)(O)OC | 4.5 |
| COP(=O)(OC)OC(C)CCC1CC1 + C = CC + COP(=O)(OC)OCCCC1CC1 | 7.2 |
| COP(=O)(OC)OC(C)CCC1CC1 + O = CO + COP(=O)(O)OC(C)CCC1CC1 | 3.5 |
| COP(=O)(OC)OC(C)CCC1CC1 + [H][H] = CCCCCC(C)OP(=O)(OC)OC | -34.5 |
| CCC1C(=O)NC(=O)C1c1ccncc1 + O[N+](=O)[O-] = CCC1C(=O)NC(=O)C1c1ccncc1[N+](=O)[O-] + O | -26.8 |
| CCC1C(=O)NC(=O)C1c1ccncc1 + ClCl = CCC1(Cl)C(=O)NC(=O)C1c1ccncc1 + Cl | -26.8 |
| CCC1C(=O)NC(=O)C1c1ccncc1 + ClCl = CCC1C(=O)NC(=O)C1c1ccnc(Cl)c1 + Cl | -30.5 |
| CCC1C(=O)NC(=O)C1c1ccncc1 + O[N+](=O)[O-] = CCC1C(=O)NC(=O)C1c1ccnc([N+](=O)[O-])c1 + O | -28.2 |
| COCCC(C)OC + C = CCC(C)OC + COC | 6.2 |
| COCCC(C)OC + ClCl = COCCC(CCl)OC + Cl | -27.1 |
| COCCC(C)OC + ClCl = COCCC(C)(Cl)OC + Cl | -33.8 |
| COCCC(C)OC + C = CCCOC + CCOC | 6.1 |